A distorted molecule: calculated positions (Å) and forces (eV/Å, ±0.009); atoms in the order of the SMILES, hydrogens last

## C[C@@H](Cl)CCc1ccc(Cl)cc1

Energy above the relaxed shape: 0.69 eV

{"atoms": ["C", "C", "Cl", "C", "C", "C", "C", "C", "C", "Cl", "C", "C", "H", "H", "H", "H", "H", "H", "H", "H", "H", "H", "H", "H"],
 "positions": [[2.81, -1.63, 0.56], [1.32, -1.42, 0.38], [0.54, -3.03, 0.15], [0.69, -0.7, 1.56], [-0.8, -0.4, 1.39], [-1.08, 0.45, 0.19], [-1.58, -0.12, -0.99], [-1.8, 0.66, -2.12], [-1.52, 2.02, -2.08], [-1.78, 2.99, -3.49], [-1.0, 2.73, -0.92], [-0.81, 1.82, 0.2], [3.3, -0.66, 0.64], [3.01, -2.2, 1.47], [3.24, -2.17, -0.28], [1.12, -0.89, -0.55], [0.85, -1.3, 2.46], [1.24, 0.24, 1.68], [-1.15, 0.11, 2.29], [-1.35, -1.34, 1.32], [-1.8, -1.18, -1.02], [-2.19, 0.22, -3.03], [-0.81, 3.67, -0.91], [-0.43, 2.27, 1.1]],
 "forces": [[-0.02, 0.0, 0.02], [0.01, -0.01, 0.02], [-0.01, 0.0, 0.0], [0.01, 0.0, -0.01], [0.04, 0.05, 0.03], [-0.07, 0.27, -0.33], [0.01, -0.01, 0.01], [0.14, 0.23, 0.33], [0.82, 2.05, 1.26], [-0.12, -0.03, -0.31], [-2.22, -11.19, -0.13], [0.1, 2.3, -1.07], [0.0, 0.0, 0.0], [0.0, 0.0, -0.01], [0.0, 0.0, -0.01], [0.0, 0.01, -0.01], [0.0, 0.0, 0.0], [-0.01, -0.01, 0.0], [0.0, 0.0, 0.0], [0.0, 0.02, -0.01], [0.0, -0.01, 0.0], [0.01, 0.07, -0.02], [1.28, 6.44, 0.09], [0.02, -0.16, 0.17]]}